# Conformers, calculated (gas phase, atoms numbered as in the SMILES, hydrogens last, machine-learned potential, ±0.4 kJ/mol)

## CP(C)CCC[SiH3]

conformer,shape,energy above the lowest (kJ/mol)
1,C1-P2-C4-C5 76°; P2-C4-C5-C6 178°; C4-C5-C6-Si7 -180°,0.0
2,C1-P2-C4-C5 -178°; P2-C4-C5-C6 -68°; C4-C5-C6-Si7 -179°,1.2
3,C1-P2-C4-C5 75°; P2-C4-C5-C6 177°; C4-C5-C6-Si7 64°,1.9
4,C1-P2-C4-C5 176°; P2-C4-C5-C6 61°; C4-C5-C6-Si7 60°,2.7
5,C1-P2-C4-C5 -175°; P2-C4-C5-C6 179°; C4-C5-C6-Si7 70°,2.7

## CP(C)CCCc1ccc([N+](=O)[O-])cc1

conformer,shape,energy above the lowest (kJ/mol)
1,C1-P2-C4-C5 74°; P2-C4-C5-C6 62°; C4-C5-C6-C7 59°; C5-C6-C7-C8 -102°; C9-C10-N11-O12 180°,0.0
2,C1-P2-C4-C5 -176°; P2-C4-C5-C6 -178°; C4-C5-C6-C7 -63°; C5-C6-C7-C8 -73°; C9-C10-N11-O12 1°,1.8
3,C1-P2-C4-C5 176°; P2-C4-C5-C6 -179°; C4-C5-C6-C7 -62°; C5-C6-C7-C8 108°; C9-C10-N11-O12 0°,2.3
4,C1-P2-C4-C5 -176°; P2-C4-C5-C6 -177°; C4-C5-C6-C7 180°; C5-C6-C7-C8 -86°; C9-C10-N11-O12 0°,2.7
5,C1-P2-C4-C5 -179°; P2-C4-C5-C6 -68°; C4-C5-C6-C7 180°; C5-C6-C7-C8 -89°; C9-C10-N11-O12 0°,3.4

## CS(=O)(=O)CCCC1CC1

conformer,shape,energy above the lowest (kJ/mol)
1,C1-S2-C5-C6 -171°; S2-C5-C6-C7 -75°; C5-C6-C7-C8 -61°; C6-C7-C8-C9 163°,0.0
2,C1-S2-C5-C6 -180°; S2-C5-C6-C7 179°; C5-C6-C7-C8 -179°; C6-C7-C8-C9 -84°,1.1
3,C1-S2-C5-C6 180°; S2-C5-C6-C7 -179°; C5-C6-C7-C8 -63°; C6-C7-C8-C9 162°,1.2
4,C1-S2-C5-C6 65°; S2-C5-C6-C7 174°; C5-C6-C7-C8 179°; C6-C7-C8-C9 -153°,1.2
5,C1-S2-C5-C6 -67°; S2-C5-C6-C7 -175°; C5-C6-C7-C8 -63°; C6-C7-C8-C9 161°,1.8

## CS(=O)(=O)CCC[C@H]1CO1

conformer,shape,energy above the lowest (kJ/mol)
1,C1-S2-C5-C6 -168°; S2-C5-C6-C7 -63°; C5-C6-C7-C8 -51°; C6-C7-C8-C9 -128°,0.0
2,C1-S2-C5-C6 -178°; S2-C5-C6-C7 82°; C5-C6-C7-C8 70°; C6-C7-C8-C9 -143°,0.5
3,C1-S2-C5-C6 -97°; S2-C5-C6-C7 73°; C5-C6-C7-C8 63°; C6-C7-C8-C9 -150°,0.7
4,C1-S2-C5-C6 64°; S2-C5-C6-C7 173°; C5-C6-C7-C8 176°; C6-C7-C8-C9 -142°,1.7
5,C1-S2-C5-C6 168°; S2-C5-C6-C7 67°; C5-C6-C7-C8 173°; C6-C7-C8-C9 -142°,2.1

## CS(=O)(=O)CCCC=[N+]=[N-]

conformer,shape,energy above the lowest (kJ/mol)
1,C1-S2-C5-C6 -167°; S2-C5-C6-C7 -61°; C5-C6-C7-C8 -51°; C6-C7-C8-N9 -84°,0.0
2,C1-S2-C5-C6 -179°; S2-C5-C6-C7 177°; C5-C6-C7-C8 -63°; C6-C7-C8-N9 101°,1.0
3,C1-S2-C5-C6 -67°; S2-C5-C6-C7 -171°; C5-C6-C7-C8 64°; C6-C7-C8-N9 -111°,3.8
4,C1-S2-C5-C6 -69°; S2-C5-C6-C7 -177°; C5-C6-C7-C8 -65°; C6-C7-C8-N9 102°,3.8
5,C1-S2-C5-C6 66°; S2-C5-C6-C7 171°; C5-C6-C7-C8 -179°; C6-C7-C8-N9 -104°,4.8

## CS(=O)(=O)CCCCC#N

conformer,shape,energy above the lowest (kJ/mol)
1,C1-S2-C5-C6 -167°; S2-C5-C6-C7 -60°; C5-C6-C7-C8 -52°; C6-C7-C8-C9 -50°,0.0
2,C1-S2-C5-C6 167°; S2-C5-C6-C7 68°; C5-C6-C7-C8 176°; C6-C7-C8-C9 -61°,4.4
3,C1-S2-C5-C6 -55°; S2-C5-C6-C7 -58°; C5-C6-C7-C8 -52°; C6-C7-C8-C9 -52°,4.9
4,C1-S2-C5-C6 -66°; S2-C5-C6-C7 -173°; C5-C6-C7-C8 -178°; C6-C7-C8-C9 62°,5.9
5,C1-S2-C5-C6 -67°; S2-C5-C6-C7 -172°; C5-C6-C7-C8 -57°; C6-C7-C8-C9 -50°,6.2